Relaxed molecules, calculated positions (Å). Atoms in the order of the SMILES, hydrogens last

## C=C[C@H](S/C=C\C1CC1)C1CCC1

Double bonds: C1=C2, C5=C6

atom x y z
C1 2.500 1.788 -1.233
C2 2.221 0.525 -0.915
C3 0.866 -0.087 -1.033
S4 0.254 -0.591 0.614
C5 0.148 0.967 1.408
C6 -0.629 1.208 2.472
C7 -1.545 0.246 3.102
C8 -1.602 0.176 4.610
C9 -2.746 0.771 3.850
C10 0.880 -1.344 -1.895
C11 -0.533 -1.812 -2.326
C12 -0.328 -1.091 -3.678
C13 1.188 -1.045 -3.383
H14 3.500 2.187 -1.132
H15 1.732 2.456 -1.604
H16 3.000 -0.129 -0.538
H17 0.160 0.639 -1.447
H18 0.808 1.731 1.020
H19 -0.569 2.192 2.924
H20 -1.677 -0.689 2.575
H21 -1.736 -0.797 5.058
H22 -0.955 0.846 5.156
H23 -2.871 1.843 3.884
H24 -3.663 0.205 3.782
H25 1.513 -2.093 -1.416
H26 -1.362 -1.492 -1.699
H27 -0.575 -2.893 -2.447
H28 -0.773 -0.097 -3.683
H29 -0.643 -1.618 -4.576
H30 1.723 -0.122 -3.598
H31 1.716 -1.876 -3.851

## C=CC[C@H]1C(=O)N[C@@H]1N(C)C

Double bonds: C1=C2, C5=O6

atom x y z
C1 0.274 0.634 -3.326
C2 -0.112 -0.459 -2.669
C3 -1.271 -0.507 -1.722
C4 -0.857 -0.799 -0.283
C5 0.179 -1.921 -0.119
O6 0.256 -3.072 -0.463
N7 1.056 -1.082 0.517
C8 0.210 0.130 0.341
N9 -0.140 0.887 1.503
C10 -0.575 0.087 2.638
C11 0.942 1.772 1.904
H12 1.117 0.618 -4.000
H13 -0.258 1.571 -3.213
H14 0.438 -1.386 -2.805
H15 -1.815 0.440 -1.752
H16 -1.961 -1.293 -2.035
H17 -1.734 -0.928 0.347
H18 2.044 -1.206 0.668
H19 0.637 0.815 -0.392
H20 -1.393 -0.571 2.354
H21 0.234 -0.527 3.052
H22 -0.936 0.757 3.417
H23 1.236 2.398 1.063
H24 0.601 2.417 2.712
H25 1.826 1.223 2.260